Calculated positions (Å), a molecule relaxed and distorted. Atoms in the order of the SMILES, hydrogens last

## Cc1ccc(-c2cc(C(F)F)no2)cc1

Relaxed:
{"atoms": ["C", "C", "C", "C", "C", "C", "C", "C", "C", "F", "F", "N", "O", "C", "C", "H", "H", "H", "H", "H", "H", "H", "H", "H"],
 "positions": [[-0.774, -1.853, -4.005], [-0.587, -1.205, -2.664], [-1.677, -0.703, -1.953], [-1.514, -0.122, -0.703], [-0.244, -0.03, -0.133], [-0.052, 0.582, 1.175], [1.043, 0.801, 1.953], [0.508, 1.441, 3.095], [1.213, 1.928, 4.313], [2.145, 2.853, 3.97], [1.876, 0.903, 4.904], [-0.788, 1.596, 3.022], [-1.152, 1.052, 1.803], [0.853, -0.529, -0.838], [0.68, -1.107, -2.086], [-0.964, -2.921, -3.894], [-1.62, -1.419, -4.534], [0.114, -1.737, -4.623], [-2.667, -0.764, -2.385], [-2.37, 0.263, -0.168], [2.068, 0.55, 1.757], [0.526, 2.368, 5.033], [1.844, -0.461, -0.412], [1.54, -1.484, -2.623]]}

133.3 kcal/mol higher:
{"atoms": ["C", "C", "C", "C", "C", "C", "C", "C", "C", "F", "F", "N", "O", "C", "C", "H", "H", "H", "H", "H", "H", "H", "H", "H"],
 "positions": [[-0.856, -1.909, -4.011], [-0.723, -1.313, -2.803], [-1.688, -0.81, -1.983], [-1.572, -0.139, -0.732], [-0.214, -0.136, -0.025], [0.009, 0.517, 1.012], [1.137, 0.933, 1.888], [0.538, 1.611, 3.127], [1.203, 1.878, 4.337], [2.239, 2.827, 3.981], [1.814, 0.821, 5.013], [-0.867, 1.667, 3.056], [-1.046, 1.102, 1.746], [0.881, -0.501, -0.833], [0.57, -1.161, -2.035], [-0.932, -2.946, -3.785], [-1.606, -1.327, -4.548], [0.174, -1.793, -4.642], [-2.655, -0.812, -2.408], [-2.314, 0.287, -0.188], [2.125, 0.559, 1.882], [0.581, 2.246, 4.99], [1.848, -0.536, -0.488], [1.663, -1.451, -2.603]]}